# Computed bonds broken and formed (isolated molecules, 298.15 K, bond dissociation enthalpies in kJ/mol, ±3 kJ/mol)

CC(=O)NCC(=O)Nc1cccc(NC(C)=O)c1 + O -> CC(=O)NO + CC(=O)Nc1cccc(NC(C)=O)c1: ΔH 187.6 kJ/mol
  broken: N-C in CC(=O)NCC(=O)Nc1cccc(NC(C)=O)c1 394.8, O-H in O 496.4
  formed: N-O in CC(=O)NO 294.1, C-H in CC(=O)Nc1cccc(NC(C)=O)c1 409.5

CC(=O)NCC(=O)Nc1cccc(S(C)(=O)=O)c1 + O -> CC(=O)NCC(=O)O + CS(=O)(=O)c1cccc(N)c1: ΔH 18.0 kJ/mol
  broken: C-N in CC(=O)NCC(=O)Nc1cccc(S(C)(=O)=O)c1 373.1, O-H in O 496.4
  formed: C-O in CC(=O)NCC(=O)O 463.0, N-H in CS(=O)(=O)c1cccc(N)c1 388.5